# Enthalpies of homolysis (calculated, gas phase, 298.15 K, machine-learned potential, ±1.9 kJ/mol)

## CC(=O)ONC[SiH3]

bond: radicals formed; enthalpy of homolysis (kJ/mol)
- C-C: [CH3] + O=[C]ONC[SiH3]; 393.2
- C-O: C[C]=O + [O]NC[SiH3]; 286.0
- N-O: CC([O])=O + [NH]C[SiH3]; 226.6
- C-N: CC(=O)O[NH] + [CH2][SiH3]; 294.7
- C-Si: [CH2]NOC(C)=O + [SiH3]; 335.1
- C-H: [CH2]C(=O)ONC[SiH3] + [H]; 412.7
- N-H: CC(=O)O[N]C[SiH3] + [H]; 358.7
- C-H: CC(=O)ON[CH][SiH3] + [H]; 378.1
- Si-H: CC(=O)ONC[SiH2] + [H]; 387.3

## CCCNOC(C)=O

- C-C: [CH3] + [CH2]CNOC(C)=O; 376.6
- C-C: [CH2]C + [CH2]NOC(C)=O; 356.5
- C-N: [CH2]CC + CC(=O)O[NH]; 314.8
- N-O: CCC[NH] + CC([O])=O; 236.7
- C-O: CCCN[O] + C[C]=O; 287.6
- C-C: CCCNO[C]=O + [CH3]; 394.1
- C-H: [CH2]CCNOC(C)=O + [H]; 424.1
- C-H: C[CH]CNOC(C)=O + [H]; 414.0
- C-H: CC[CH]NOC(C)=O + [H]; 400.2
- N-H: CCC[N]OC(C)=O + [H]; 365.9
- C-H: [CH2]C(=O)ONCCC + [H]; 412.5

## COCCNOC(C)=O

- C-O: [CH3] + CC(=O)ONCC[O]; 350.2
- C-O: C[O] + [CH2]CNOC(C)=O; 361.7
- C-C: [CH2]OC + [CH2]NOC(C)=O; 347.9
- C-N: [CH2]COC + CC(=O)O[NH]; 318.5
- N-O: COCC[NH] + CC([O])=O; 238.7
- C-O: COCCN[O] + C[C]=O; 286.7
- C-C: COCCNO[C]=O + [CH3]; 393.0
- C-H: [CH2]OCCNOC(C)=O + [H]; 405.1
- C-H: CO[CH]CNOC(C)=O + [H]; 393.2
- C-H: COC[CH]NOC(C)=O + [H]; 402.7
- N-H: COCC[N]OC(C)=O + [H]; 369.0
- C-H: [CH2]C(=O)ONCCOC + [H]; 413.4

## CC(C)(C)CO

- C-C: [CH3] + C[C](C)CO; 367.1
- C-C: C[C](C)C + [CH2]O; 352.2
- C-O: [CH2]C(C)(C)C + [OH]; 397.2
- C-H: [CH2]C(C)(C)CO + [H]; 425.5
- C-H: CC(C)(C)[CH]O + [H]; 400.5
- O-H: CC(C)(C)C[O] + [H]; 435.0